Molecules relaxed and distorted: computed positions (Å); atoms in the order of the SMILES, hydrogens last

N/C=C\[C@@H](O)C(F)F:

0.264 eV higher:
Positions:
N1 -0.491 -1.046 -1.734
C2 -0.192 -1.623 -0.512
C3 0.298 -0.999 0.569
C4 0.613 0.460 0.639
O5 1.188 0.904 -0.585
C6 -0.648 1.265 0.897
F7 -0.363 2.491 0.885
F8 -1.128 0.983 2.130
H9 0.031 -0.207 -1.936
H10 -0.532 -1.686 -2.506
H11 -0.428 -2.676 -0.441
H12 0.424 -1.574 1.473
H13 1.291 0.661 1.473
H14 1.339 1.850 -0.509
H15 -1.429 1.090 0.158

Relaxed:
Positions:
N1 -0.491 -1.046 -1.734
C2 -0.192 -1.623 -0.512
C3 0.298 -0.999 0.569
C4 0.613 0.460 0.639
O5 1.188 0.904 -0.585
C6 -0.648 1.265 0.897
F7 -0.338 2.598 0.885
F8 -1.128 0.983 2.130
H9 0.031 -0.207 -1.936
H10 -0.532 -1.686 -2.506
H11 -0.428 -2.676 -0.441
H12 0.424 -1.574 1.473
H13 1.291 0.661 1.473
H14 1.339 1.850 -0.509
H15 -1.429 1.090 0.158

CC(=O)C[C@@H]1NC(=O)[C@H]1[S@@](C)=O:

Relaxed:
Positions:
C1 0.970 1.572 3.540
C2 0.264 0.641 2.593
O3 -0.460 -0.250 2.980
C4 0.508 0.861 1.112
C5 -0.348 -0.045 0.260
N6 -0.043 -1.472 0.389
C7 0.218 -1.683 -0.930
O8 0.477 -2.657 -1.584
C9 0.034 -0.177 -1.235
S10 -1.344 0.219 -2.336
C11 -0.672 -0.604 -3.782
O12 -2.495 -0.581 -1.861
H13 2.044 1.554 3.354
H14 0.631 2.595 3.370
H15 0.764 1.283 4.565
H16 0.315 1.910 0.872
H17 1.570 0.683 0.915
H18 -1.410 0.159 0.401
H19 -0.292 -2.111 1.127
H20 0.926 0.357 -1.560
H21 0.246 -0.099 -4.083
H22 -1.423 -0.507 -4.562
H23 -0.484 -1.648 -3.541

1.453 eV higher:
Positions:
C1 1.025 1.580 3.593
C2 0.278 0.683 2.645
O3 -0.457 -0.212 2.964
C4 0.551 0.875 1.142
C5 -0.362 -0.070 0.289
N6 -0.058 -1.441 0.422
C7 0.199 -1.676 -0.945
O8 0.409 -2.731 -1.453
C9 0.015 -0.162 -1.223
S10 -1.336 0.231 -2.309
C11 -0.672 -0.656 -3.755
O12 -2.514 -0.571 -1.842
H13 2.051 1.512 3.323
H14 0.614 2.601 3.356
H15 0.668 1.312 4.522
H16 0.314 1.880 0.984
H17 1.488 0.668 0.935
H18 -1.417 0.080 0.378
H19 -0.328 -2.132 1.143
H20 0.886 0.294 -1.587
H21 0.225 -0.059 -4.096
H22 -1.424 -0.551 -4.583
H23 -0.499 -1.563 -3.538

CC/C=C\[N+](=O)[O-]:

Relaxed:
Positions:
C1 1.163 1.172 0.858
C2 0.207 1.043 -0.329
C3 -0.986 0.216 0.032
C4 -1.201 -1.088 -0.131
N5 -0.257 -2.000 -0.753
O6 -0.726 -3.053 -1.166
O7 0.924 -1.685 -0.822
H8 0.654 1.573 1.734
H9 1.986 1.839 0.609
H10 1.574 0.198 1.114
H11 0.733 0.610 -1.174
H12 -0.150 2.033 -0.618
H13 -1.806 0.739 0.511
H14 -2.113 -1.594 0.136

1.147 eV higher:
Positions:
C1 1.163 1.172 0.858
C2 0.207 1.043 -0.329
C3 -0.822 0.112 -0.064
C4 -1.201 -1.088 -0.131
N5 -0.257 -2.000 -0.753
O6 -0.726 -3.053 -1.166
O7 0.924 -1.685 -0.822
H8 0.654 1.573 1.734
H9 1.986 1.839 0.609
H10 1.574 0.198 1.114
H11 0.733 0.610 -1.174
H12 -0.150 2.033 -0.618
H13 -1.806 0.739 0.511
H14 -2.113 -1.594 0.136

O=C(/C=C/CO)[C@@H]1CO1:

3.657 eV higher:
Positions:
O1 -2.169 0.677 -0.922
C2 -1.018 0.597 -0.763
C3 -0.248 0.351 0.273
C4 -0.831 -0.237 1.362
C5 -0.032 -0.586 2.554
O6 1.452 -0.656 2.530
C7 -0.092 0.751 -2.103
C8 0.908 -0.076 -2.597
O9 1.229 1.248 -2.151
H10 0.838 0.348 0.128
H11 -1.946 -0.158 1.445
H12 -0.527 0.287 3.271
H13 -0.501 -1.684 2.789
H14 1.713 -0.686 3.280
H15 -0.705 1.154 -2.897
H16 0.927 -0.141 -3.577
H17 1.171 -0.947 -2.040

Relaxed:
Positions:
O1 -2.175 0.612 -1.007
C2 -0.960 0.554 -0.979
C3 -0.183 0.181 0.224
C4 -0.821 -0.192 1.335
C5 -0.150 -0.592 2.600
O6 1.253 -0.535 2.440
C7 -0.194 0.837 -2.234
C8 0.886 -0.070 -2.643
O9 1.178 1.210 -2.098
H10 0.894 0.226 0.183
H11 -1.905 -0.212 1.333
H12 -0.484 0.078 3.400
H13 -0.477 -1.603 2.868
H14 1.661 -0.770 3.275
H15 -0.754 1.368 -2.992
H16 1.093 -0.182 -3.699
H17 1.140 -0.908 -2.006

NCC(=O)C(=O)C[C@@H]1CO1:

Relaxed:
Positions:
N1 1.304 2.203 -2.111
C2 1.379 1.365 -0.936
C3 0.085 1.215 -0.168
O4 -0.943 1.778 -0.463
C5 0.130 0.311 1.067
O6 1.176 0.136 1.649
C7 -1.167 -0.350 1.459
C8 -1.341 -1.580 0.597
C9 -0.235 -2.503 0.364
O10 -0.621 -1.557 -0.645
H11 0.610 1.834 -2.748
H12 0.972 3.123 -1.853
H13 1.709 0.361 -1.210
H14 2.134 1.742 -0.244
H15 -1.128 -0.622 2.512
H16 -1.988 0.343 1.282
H17 -2.351 -1.963 0.509
H18 0.723 -2.303 0.827
H19 -0.447 -3.535 0.117

11.362 eV higher:
Positions:
N1 1.587 2.083 -2.104
C2 1.301 1.084 -1.079
C3 0.050 1.048 -0.087
O4 -0.848 1.792 -0.483
C5 -0.024 0.396 1.219
O6 1.214 0.128 1.704
C7 -1.234 -0.187 1.449
C8 -1.304 -1.537 0.618
C9 -0.111 -2.522 0.184
O10 -0.732 -1.505 -0.467
H11 0.647 1.893 -2.730
H12 0.789 3.134 -1.781
H13 1.727 0.438 -1.339
H14 2.093 1.794 -0.179
H15 -1.205 -0.606 2.555
H16 -1.868 0.305 1.206
H17 -2.341 -2.036 0.653
H18 0.832 -2.329 0.836
H19 -0.387 -3.396 0.105

[SiH3][C@@H]1C=CC1:

Relaxed:
Positions:
Si1 -1.140 -1.042 -0.927
C2 0.320 -0.556 0.133
C3 -0.010 0.203 1.404
C4 0.567 1.344 1.002
C5 1.030 0.775 -0.319
H6 -1.984 0.151 -1.137
H7 -0.685 -1.547 -2.240
H8 -1.947 -2.095 -0.274
H9 1.007 -1.396 0.264
H10 -0.545 -0.088 2.298
H11 0.659 2.326 1.442
H12 0.617 1.248 -1.212
H13 2.108 0.678 -0.435

1.912 eV higher:
Positions:
Si1 -1.013 -1.086 -0.875
C2 0.292 -0.542 0.103
C3 -0.033 0.228 1.335
C4 0.479 1.318 1.094
C5 0.951 0.812 -0.306
H6 -1.909 0.181 -1.280
H7 -0.825 -1.489 -2.167
H8 -1.835 -2.087 -0.293
H9 0.867 -1.341 0.240
H10 -0.590 -0.045 2.248
H11 0.645 2.301 1.512
H12 0.564 1.252 -1.230
H13 2.200 0.704 -0.351

CN(CC(C)(C)C)C(=O)C[C@@H]1CO1:

2.553 eV higher:
Positions:
C1 -1.369 -1.032 0.240
N2 -0.144 -0.394 -0.098
C3 1.053 -0.403 0.776
C4 1.092 0.812 1.846
C5 -0.225 0.754 2.836
C6 2.302 0.588 2.731
C7 1.019 2.138 1.152
C8 0.178 0.115 -1.433
O9 1.218 0.647 -1.695
C10 -1.001 0.180 -2.336
C11 -0.820 -1.017 -3.349
C12 -1.919 -1.650 -3.863
O13 -1.340 -2.375 -2.878
H14 -1.652 -1.742 -0.512
H15 -2.182 -0.323 0.402
H16 -1.091 -1.684 1.217
H17 1.015 -1.333 1.321
H18 1.953 -0.293 0.215
H19 -1.071 0.863 2.229
H20 -0.128 1.464 3.566
H21 -0.314 -0.271 3.258
H22 2.296 -0.342 3.133
H23 3.172 0.613 2.061
H24 2.354 1.414 3.400
H25 1.913 2.279 0.521
H26 0.069 2.143 0.475
H27 1.064 2.948 1.904
H28 -0.984 0.985 -2.903
H29 -2.004 0.036 -1.881
H30 0.190 -1.079 -3.804
H31 -2.997 -1.374 -3.759
H32 -1.852 -2.328 -4.898

Relaxed:
Positions:
C1 -1.315 -1.066 0.244
N2 -0.084 -0.370 -0.115
C3 1.028 -0.370 0.825
C4 1.025 0.771 1.853
C5 -0.198 0.688 2.764
C6 2.289 0.611 2.693
C7 1.046 2.123 1.147
C8 0.127 0.139 -1.357
O9 1.195 0.627 -1.703
C10 -1.014 0.074 -2.360
C11 -0.819 -1.091 -3.290
C12 -1.953 -1.741 -3.938
O13 -1.298 -2.360 -2.824
H14 -1.612 -1.763 -0.534
H15 -2.134 -0.372 0.442
H16 -1.131 -1.627 1.156
H17 1.020 -1.326 1.353
H18 1.942 -0.308 0.237
H19 -1.121 0.843 2.206
H20 -0.144 1.457 3.536
H21 -0.255 -0.283 3.261
H22 2.304 -0.355 3.202
H23 3.182 0.680 2.070
H24 2.347 1.391 3.453
H25 1.915 2.213 0.497
H26 0.157 2.255 0.529
H27 1.070 2.929 1.881
H28 -0.954 0.996 -2.937
H29 -1.998 0.010 -1.899
H30 0.151 -1.140 -3.772
H31 -2.952 -1.379 -3.732
H32 -1.816 -2.248 -4.885